Calculated tautomeric equilibria (isolated molecules, 298.15 K, ±0.4 kcal/mol)

tautomer A: tautomer B | ΔH (A to B) (kcal/mol) | ΔG (A to B) (kcal/mol)
- COC1=CCC(=O)O1: COc1ccc(O)o1 | 15.3 | 14.2
- C=C1C=CC(C(=O)O)O1: Cc1ccc(C(=O)O)o1 | -18.2 | -18.7
- C=c1ccc(=C(O)O)o1: Cc1ccc(C(=O)O)o1 | -36.0 | -35.5
- CC1=CCC(=N)O1: Cc1ccc(N)o1 | -1.7 | -2.1
- CC1=CCC(=O)O1: Cc1ccc(O)o1 | 12.5 | 11.9
- CC1=CCC(=S)O1: Cc1ccc(S)o1 | -3.5 | -4.0
- N#CC1=CCC(=S)O1: N#Cc1ccc(S)o1 | -7.3 | -7.7